## Conformers of C=CC[C@@H](O)OC, calculated (isolated molecules, atoms numbered as in the SMILES, hydrogens last, machine-learned potential, ±0.004 eV)

conformer: shape, relative energy (eV)
1: C1-C2-C3-C4 107°; C2-C3-C4-O5 -61°; C3-C4-O5-H14 46°; C3-C4-O6-C7 173°, 0.000
2: C1-C2-C3-C4 -119°; C2-C3-C4-O5 175°; C3-C4-O5-H14 57°; C3-C4-O6-C7 169°, 0.050
3: C1-C2-C3-C4 123°; C2-C3-C4-O5 61°; C3-C4-O5-H14 58°; C3-C4-O6-C7 170°, 0.066
4: C1-C2-C3-C4 119°; C2-C3-C4-O5 170°; C3-C4-O5-H14 59°; C3-C4-O6-C7 168°, 0.092
5: C1-C2-C3-C4 -31°; C2-C3-C4-O5 -53°; C3-C4-O5-H14 47°; C3-C4-O6-C7 171°, 0.106